**Bonds broken and formed, computed (isolated molecules, 298.15 K, bond dissociation enthalpies in kcal/mol, ±0.5 kcal/mol)**

CN(C)COC(=O)C(N)N + hydrogen sulfide, S → CN(C)COC(=O)C(N)S + ammonia, N: ΔH -2.8 kcal/mol
  broken: C-N in CN(C)COC(=O)C(N)N 70.1, S-H in hydrogen sulfide, S 90.9
  formed: C-S in CN(C)COC(=O)C(N)S 56.6, N-H in ammonia, N 107.2

CN(C)COC(=O)C(N)O + chlorine, ClCl → CN(C)COC(=O)C(O)Cl + NCl: ΔH 2.7 kcal/mol
  broken: C-N in CN(C)COC(=O)C(N)O 76.4, Cl-Cl in chlorine, ClCl 57.8
  formed: C-Cl in CN(C)COC(=O)C(O)Cl 70.2, N-Cl in NCl 61.3